Calculated enthalpies of isomers (isolated molecules, 298.15 K)

C9H9NO4 (±0.2 kcal/mol):

isomer                                relative enthalpy (kcal/mol)
CC#C[C@@H]1C(=O)NC(=O)[C@H]1OC(C)=O   0.0
CC#C[C@@H]1C(=O)NC(=O)[C@@H]1OC(C)=O  1.2

C10H10O (±0.5 kcal/mol):

isomer                        relative enthalpy (kcal/mol)
C1=CC(c2ccco2)C=CC1           0.0
CC1=C[C@@H]1Oc1ccccc1         23.7
C#CC[C@H]1C=C[C@@H](C=O)C=C1  31.6

C10H9NO (±0.5 kcal/mol):

isomer                 relative enthalpy (kcal/mol)
N#Cc1ccc(/C=C/CO)cc1   0.0
COc1ccc(/C=C/C#N)cc1   4.9
Nc1ccc(/C=C/C=C=O)cc1  5.5
N#CC/C=C\Oc1ccccc1     7.9
O=C/C=C/C=C/c1ccncc1   8.4
N#C/C=C/COc1ccccc1     8.9

C16H26O5S3 (±0.3 kcal/mol):

isomer                                                              relative enthalpy (kcal/mol)
COC(=O)[C@@H]1CCC[C@](SC)(S(=O)(=O)[C@@H]2C[C@@H]3CCCS[C@@H]3C2)O1  0.0
COC(=O)[C@@H]1CCC[C@](SC)(S(=O)(=O)[C@@H]2C[C@@H]3CCCS[C@H]3C2)O1   2.7
COC(=O)[C@@H]1CCC[C@@](SC)(S(=O)(=O)[C@H]2C[C@H]3CCCS[C@H]3C2)O1    3.3
COC(=O)[C@@H]1CCC[C@@](SC)(S(=O)(=O)[C@@H]2C[C@H]3CCCS[C@@H]3C2)O1  4.9

C16H19N5O2 (±0.3 kcal/mol):

isomer                                           relative enthalpy (kcal/mol)
Cc1cccc(/N=C(\NC(=O)c2ncn[nH]2)[C@@H]2CCCCO2)c1  0.0
Cc1cccc(/N=C(/NC(=O)c2ncn[nH]2)[C@@H]2CCCCO2)c1  1.6

C12H10F3N3O (±0.3 kcal/mol):

isomer                               relative enthalpy (kcal/mol)
FC(F)(F)c1c[nH]c(OC/C=N/c2ccccc2)n1  0.0
FC(F)(F)c1c[nH]c(OC/C=N\c2ccccc2)n1  1.6

C11H15N5O3 (±0.3 kcal/mol):

isomer                                        relative enthalpy (kcal/mol)
C=Cn1cnc([C@@](N)(CO)[C@@](O)(C#CC)/C=N/O)n1  0.0
C=Cn1cnc([C@@](N)(CO)[C@](O)(C#CC)/C=N/O)n1   1.2
C=Cn1cnc([C@@](N)(CO)[C@](O)(C#CC)/C=N\O)n1   1.3
C=Cn1cnc([C@@](N)(CO)[C@@](O)(C#CC)/C=N\O)n1  2.4

C5H7NO2S (±0.19 kcal/mol):

isomer                    relative enthalpy (kcal/mol)
C=C(/C=C/[N+](=O)[O-])SC  0.0
C=C(/C=C\[N+](=O)[O-])SC  5.3